# Geometry of C1CC[C@H]2OCCC[C@H]2COC1, C10H18O2 (calculated, gas phase, Å, at the energy minimum)

30
C1CC[C@H]2OCCC[C@H]2COC1
H 1.4882 3.2174 -0.7170
H 0.7176 -3.0661 1.7320
O -1.3838 -1.4414 1.2134
H -1.7635 1.6720 -2.0123
H -0.9058 3.5641 -0.7495
C -0.7489 -0.2566 0.7215
C 0.8403 2.4135 -1.0863
H -0.4788 2.5583 0.6033
O 1.4482 1.1572 -0.8399
C -1.2115 0.0622 -0.7096
C 1.5857 0.8304 0.5333
H 0.9192 -0.5387 1.9925
H -1.5769 -3.4216 0.9531
H 1.3163 1.6835 1.1608
H 0.7912 2.4961 -2.1723
C -1.5706 1.5331 -0.9457
H -0.4686 -0.2556 -1.4376
H 0.7828 -3.7597 0.1112
H -2.1142 -0.5250 -0.8873
C -0.5470 2.5659 -0.4863
C 0.7698 -0.3958 0.9159
H -1.1207 0.5221 1.3917
C 1.2852 -1.6501 0.2122
H 1.1890 -1.5316 -0.8692
H 2.3499 -1.7701 0.4213
C -0.9849 -2.6152 0.5246
H 2.6416 0.6138 0.7183
H -1.2407 -2.5369 -0.5387
C 0.5023 -2.8708 0.6791
H -2.5116 1.7455 -0.4325

Rotational constants (GHz): 1.663, 0.748, 0.593